Distorted molecules, computed forces (hartree/bohr, ±0.00018) and positions (bohr). Atoms in the order of the SMILES, hydrogens last

C=C[C@@H](F)OC/C=C/C(N)=O

Energy above the relaxed shape: 0.3297 hartree

atom Fx Fy Fz x y z
C1 -0.2492 0.2556 0.0734 2.485 -0.294 -7.205
C2 0.1415 -0.2131 -0.0102 0.241 0.498 -5.712
C3 0.1731 0.1307 0.0589 -0.277 -1.845 -3.804
F4 -0.0585 0.0604 -0.0073 1.891 -3.968 -3.765
O5 0.0426 -0.0340 -0.0589 -0.470 -0.718 -1.278
C6 -0.0053 0.0154 0.0208 -0.938 -2.660 0.498
C7 -0.0369 -0.1773 -0.0563 -1.329 -1.153 2.992
C8 0.0553 0.1613 0.0202 -0.446 0.927 3.503
C9 -0.0838 -0.1330 0.1724 -0.625 2.306 5.874
N10 0.0587 -0.0493 -0.2615 0.207 4.510 6.636
O11 0.0562 0.0772 -0.1151 -1.815 0.747 8.116
H12 0.1399 -0.1984 -0.0142 3.561 -1.551 -7.431
H13 0.0243 0.0279 -0.0347 2.745 1.323 -8.265
H14 -0.0335 0.0687 0.0023 -0.587 2.165 -5.522
H15 -0.1499 -0.1037 -0.0338 -1.806 -2.638 -4.027
H16 -0.0047 0.0396 -0.0058 0.400 -4.374 0.740
H17 -0.0185 -0.0068 0.0159 -2.590 -3.558 -0.296
H18 -0.0226 -0.0127 0.0366 -1.991 -2.424 4.318
H19 0.0116 0.0159 -0.0143 0.402 1.892 1.969
H20 -0.0325 0.0642 0.1320 -0.155 5.145 8.150
H21 -0.0079 0.0112 0.0796 0.746 5.301 4.720

C=C[C@@H](C#N)OC(=O)CS(C)(=O)=O

Energy above the relaxed shape: 0.0474 hartree

atom Fx Fy Fz x y z
C1 0.0248 -0.0061 -0.0053 -0.235 7.879 -0.461
C2 0.0320 -0.0287 -0.0017 -0.874 5.520 -0.861
C3 -0.0552 -0.0109 -0.0348 1.124 3.396 -1.003
C4 -0.0599 -0.0187 -0.0120 3.694 4.105 -0.562
N5 0.0744 0.0249 0.0169 5.640 4.778 -0.050
O6 -0.0098 0.0458 0.0104 0.251 1.537 0.806
C7 0.0441 -0.0889 -0.0341 1.040 -0.708 0.478
O8 -0.0362 0.0208 0.0351 2.582 -1.413 -1.176
C9 0.0273 0.0019 0.0003 -0.138 -2.625 2.320
S10 -0.0396 0.0540 0.0807 -2.429 -4.696 0.829
C11 0.0847 0.0043 0.0595 -0.840 -6.708 -1.097
O12 -0.0032 -0.0315 0.0003 -3.838 -2.820 -0.610
O13 0.0117 0.0166 -0.0558 -3.482 -6.042 3.062
H14 0.0070 -0.0018 0.0047 1.704 8.435 -0.261
H15 -0.0316 0.0291 0.0013 -1.492 9.351 -0.611
H16 -0.0111 0.0010 0.0006 -2.719 4.815 -1.259
H17 0.0141 0.0139 0.0250 0.828 2.453 -2.931
H18 0.0042 0.0017 -0.0050 1.330 -3.833 3.123
H19 -0.0133 -0.0078 -0.0107 -0.920 -1.627 3.963
H20 -0.0375 -0.0327 -0.0377 -2.023 -7.912 -1.984
H21 -0.0226 0.0097 -0.0164 0.436 -7.830 0.251
H22 -0.0042 0.0033 -0.0212 0.548 -5.571 -2.056

COc1ccc(NC(=O)NCCO)cc1

Energy above the relaxed shape: 0.2956 hartree

atom Fx Fy Fz x y z
C1 0.0342 -0.0067 -0.0031 8.266 0.349 -4.350
O2 0.0372 0.0176 -0.0315 6.784 2.420 -3.634
C3 -0.1012 -0.0391 0.0932 5.196 1.919 -1.889
C4 -0.0273 0.1403 -0.0343 4.712 -0.516 -0.531
C5 0.0315 -0.0959 0.0129 2.605 -0.387 1.129
C6 0.1638 0.0072 -0.1846 1.019 1.537 1.903
N7 -0.1568 0.0694 0.2401 -0.709 1.044 3.373
C8 0.0538 0.0033 -0.0144 -3.033 -0.111 3.196
O9 -0.0359 0.0279 0.0714 -4.727 -0.293 4.676
N10 -0.0473 -0.1178 -0.1305 -3.116 -1.327 1.162
C11 -0.0069 0.1387 0.0180 -5.298 -3.357 0.684
C12 0.1770 -0.0943 -0.2121 -7.988 -1.819 0.135
O13 -0.0959 0.1163 0.2654 -8.894 -1.307 2.103
C14 -0.1868 0.0326 0.1793 1.492 3.690 0.264
C15 0.1868 0.0849 -0.1554 3.328 3.857 -1.152
H16 -0.0078 -0.0162 0.0103 7.134 -0.936 -5.453
H17 -0.0185 0.0013 -0.0193 9.350 -0.430 -2.680
H18 -0.0002 0.0127 0.0060 9.678 0.908 -5.742
H19 0.0215 -0.0574 -0.0010 5.840 -1.919 -1.169
H20 -0.0049 0.0377 0.0018 2.326 -2.432 1.853
H21 0.0067 -0.0437 -0.0458 -0.908 2.472 4.967
H22 -0.0087 0.0120 0.0251 -1.768 -1.458 -0.242
H23 -0.0035 -0.0281 0.0527 -5.565 -4.568 2.146
H24 0.0320 -0.0492 -0.0857 -4.724 -4.290 -0.797
H25 -0.0115 0.0173 -0.0136 -8.923 -3.493 -0.722
H26 -0.0299 -0.0258 0.0362 -7.222 -0.299 -1.489
H27 -0.0281 -0.0370 -0.0638 -7.696 -0.411 3.599
H28 0.0417 -0.0431 -0.0336 0.114 5.484 1.019
H29 -0.0153 -0.0649 0.0163 3.835 6.029 -1.982